Bonds broken and formed (computed, gas phase, 298.15 K, bond dissociation enthalpies in kcal/mol, ±0.6 kcal/mol):

C=CSC(C=C)c1ccccc1 + Cl -> C=CC(Cl)c1ccccc1 + C=CS
Broken: C-S in C=CSC(C=C)c1ccccc1 46.1, Cl-H in Cl 103.0
Formed: C-Cl in C=CC(Cl)c1ccccc1 61.8, S-H in C=CS 81.2
ΔH = 149.1 - 143.0 = 6.1 kcal/mol